Computed heats of reaction (isolated molecules, 298.15 K, machine-learned potential, ±0.7 kcal/mol)

reaction	type	reaction enthalpy (kcal/mol)	ΔG (kcal/mol)	log10 K
C=CN1CCOC(SC)C1 + chlorine, ClCl ⇌ C=CN1CCOC(Cl)(SC)C1 + hydrogen chloride, Cl	chlorination of a saturated carbon	-30.9	-30.0	22.0
C=CCOC=CCC#N + methane, C ⇌ hydrogen cyanide, C#N + C=CCOC=CCC	exchange of groups with methane	9.0	8.6	-6.3
CC(=O)c1cncc(CO)c1 + chlorine, ClCl ⇌ O=C(CCl)c1cncc(CO)c1 + hydrogen chloride, Cl	chlorination of a saturated carbon	-23.7	-22.9	16.8
CSC1CCN(S(C)(=O)=O)C(=O)C1 + chlorine, ClCl ⇌ CS(=O)(=O)N1CCC(SCCl)CC1=O + hydrogen chloride, Cl	chlorination of a saturated carbon	-27.0	-26.0	19.0